Calculated reaction energies (gas phase, 298.15 K, ±0.6 kcal/mol)

reaction: ΔH (kcal/mol)
CCC1CCC(Cl)C1Cl + Cl (hydrogen chloride) ⇌ CCC1CCCC1Cl + ClCl (chlorine): 30.7
CCC1C=CCC1 + Cl (hydrogen chloride) ⇌ CCC1CCCC1Cl: -15.0
ClCCC1CCCC1Cl + Cl (hydrogen chloride) ⇌ CCC1CCCC1Cl + ClCl (chlorine): 29.5
CCC1CCCC1O + Cl (hydrogen chloride) ⇌ CCC1CCCC1Cl + O (water): -6.4
CC(N)CS + CS (methanethiol) ⇌ NC(CS)CS + C (methane): -3.6
CCS + NCCS ⇌ NC(CS)CS + C (methane): -6.4
NC(Cl)(CS)CS + Cl (hydrogen chloride) ⇌ NC(CS)CS + ClCl (chlorine): 36.4
NC(CS)C(S)Cl + Cl (hydrogen chloride) ⇌ NC(CS)CS + ClCl (chlorine): 29.2
CC(=O)C(=O)OCC(F)(F)F + [H][H] (hydrogen) ⇌ CC(O)C(=O)OCC(F)(F)F: -21.8
CC (ethane) + O=C(CO)OCC(F)(F)F ⇌ CC(O)C(=O)OCC(F)(F)F + C (methane): -6.4
CC(O)(Cl)C(=O)OCC(F)(F)F + Cl (hydrogen chloride) ⇌ CC(O)C(=O)OCC(F)(F)F + ClCl (chlorine): 31.5
C=CC(=O)OCC(F)(F)F + O (water) ⇌ CC(O)C(=O)OCC(F)(F)F: -11.2
N (ammonia) + O=C(O)C1NC1c1ccco1 ⇌ NC(=O)C1NC1c1ccco1 + O (water): -2.7
NC(=O)C1NC1c1occc1[N+](=O)[O-] + O (water) ⇌ NC(=O)C1NC1c1ccco1 + O[N+](=O)[O-] (nitric acid): 26.7
NC(=O)C1NC1c1cc([N+](=O)[O-])co1 + O (water) ⇌ NC(=O)C1NC1c1ccco1 + O[N+](=O)[O-] (nitric acid): 26.8
NC(=O)C1NC1(Cl)c1ccco1 + Cl (hydrogen chloride) ⇌ NC(=O)C1NC1c1ccco1 + ClCl (chlorine): 27.2